**Calculated bond dissociation enthalpy by substituent (isolated molecules, 298.15 K, ±2 kJ/mol)**

substituent	molecule	product	bond dissociation enthalpy (kJ/mol)
ethynyl	C#CCCC(C)C#N	C#CCCC([CH2])C#N + [H]	430.9
mercapto	CC(C#N)CCS	[CH2]C(C#N)CCS + [H]	431.0
H	CCC(C)C#N	[CH2]C(C#N)CC + [H]	431.2
carbamoyl	CC(C#N)CCC(N)=O	[CH2]C(C#N)CCC(N)=O + [H]	431.3
chloro	CC(C#N)CCCl	[CH2]C(C#N)CCCl + [H]	431.4
bromo	CC(C#N)CCBr	[CH2]C(C#N)CCBr + [H]	431.4
acetyl	CC(=O)CCC(C)C#N	[CH2]C(C#N)CCC(C)=O + [H]	431.5
acetamido	CC(=O)NCCC(C)C#N	[CH2]C(C#N)CCNC(C)=O + [H]	431.6
carboxy	CC(C#N)CCC(=O)O	[CH2]C(C#N)CCC(=O)O + [H]	431.8
methylsulfonyl	CC(C#N)CCS(C)(=O)=O	[CH2]C(C#N)CCS(C)(=O)=O + [H]	431.8
amino	CC(C#N)CCN	[CH2]C(C#N)CCN + [H]	432.7
vinyl	C=CCCC(C)C#N	[CH2]C(C#N)CCC=C + [H]	433.0